Computed reaction enthalpies from bond strengths (isolated molecules, 298.15 K, bond dissociation enthalpies in kJ/mol, from a machine-learned potential, ±2 kJ/mol)

OOCC(F)(F)F + hydrogen sulfide, S -> FC(F)(F)CS + hydrogen peroxide, OO; broken C-O in OOCC(F)(F)F 288.1, S-H in hydrogen sulfide, S 380.5; formed C-S in FC(F)(F)CS 315.7, O-H in hydrogen peroxide, OO 363.8; ΔH 668.6 - 679.5 = -10.9 kJ/mol

NC1CCN(S)CC1 + chloromethane, CCl -> methane, C + NC1CCN(S)C(Cl)C1; broken H-C in NC1CCN(S)CC1 391.9, C-Cl in chloromethane, CCl 349.7; formed H-C in methane, C 438.0, C-Cl in NC1CCN(S)C(Cl)C1 349.9; ΔH 741.6 - 787.9 = -46.3 kJ/mol

CC#CC=C=CC + hydrogen peroxide, OO -> CC#CO + CC=C=CO; broken C-C in CC#CC=C=CC 478.6, O-O in hydrogen peroxide, OO 209.5; formed C-O in CC#CO 504.0, C-O in CC=C=CO 351.0; ΔH 688.1 - 855.0 = -166.9 kJ/mol

CC(N)c1nn[nH]n1 + ammonia, N -> CC(N)N + c1nn[nH]n1; broken C-C in CC(N)c1nn[nH]n1 447.1, N-H in ammonia, N 448.6; formed C-N in CC(N)N 345.8, C-H in c1nn[nH]n1 510.0; ΔH 895.7 - 855.8 = 39.9 kJ/mol

CC(C)(C)COC(=O)C(O)C(C)(C)C + methane, C -> ethane, CC + CC(C)C(O)C(=O)OCC(C)(C)C; broken C-C in CC(C)(C)COC(=O)C(O)C(C)(C)C 363.0, C-H in methane, C 438.0; formed C-C in ethane, CC 376.5, C-H in CC(C)C(O)C(=O)OCC(C)(C)C 408.6; ΔH 801.0 - 785.1 = 15.9 kJ/mol